## Conformers (computed, gas phase, atoms numbered as in the SMILES, hydrogens last, machine-learned potential, ±0.4 kJ/mol)

### C#CCC(=C=O)c1cccs1

conformer,shape,energy above the lowest (kJ/mol)
1,C2-C3-C4-C5 109°; C3-C4-C7-C8 6°,0.00
2,C2-C3-C4-C5 -111°; C3-C4-C7-C8 -177°,2.82

### O=C[C@H](F)/C=C\c1ccncc1

conformer,shape,energy above the lowest (kJ/mol)
1,O1-C2-C3-F4 -161°; C2-C3-C5-C6 -107°; C5-C6-C7-C8 -140°,0.00
2,O1-C2-C3-F4 156°; C2-C3-C5-C6 -147°; C5-C6-C7-C8 -40°,4.81
3,O1-C2-C3-F4 4°; C2-C3-C5-C6 -139°; C5-C6-C7-C8 -41°,11.13
4,O1-C2-C3-F4 -11°; C2-C3-C5-C6 42°; C5-C6-C7-C8 39°,16.20

### C#CC/C=C\O[C@H](C)C=C

conformer,shape,energy above the lowest (kJ/mol)
1,C2-C3-C4-C5 125°; C4-C5-O6-C7 -162°; C5-O6-C7-C8 -161°; O6-C7-C9-C10 6°,0.00
2,C2-C3-C4-C5 129°; C4-C5-O6-C7 -168°; C5-O6-C7-C8 -171°; O6-C7-C9-C10 -124°,0.38
3,C2-C3-C4-C5 -131°; C4-C5-O6-C7 168°; C5-O6-C7-C8 -170°; O6-C7-C9-C10 -124°,0.53
4,C2-C3-C4-C5 -131°; C4-C5-O6-C7 -180°; C5-O6-C7-C8 -162°; O6-C7-C9-C10 7°,1.13

### C=CC[C@@H]1C=C[C@H](O)C=C1

conformer,shape,energy above the lowest (kJ/mol)
1,C1-C2-C3-C4 -118°; C2-C3-C4-C5 -170°; C6-C7-O8-H20 -63°,0.00
2,C1-C2-C3-C4 -118°; C2-C3-C4-C5 63°; C6-C7-O8-H20 -59°,0.13
3,C1-C2-C3-C4 -111°; C2-C3-C4-C5 -62°; C6-C7-O8-H20 -63°,2.38
4,C1-C2-C3-C4 10°; C2-C3-C4-C5 -166°; C6-C7-O8-H20 -63°,4.49

### C[Si](C)(C)[C@H]1CCC=C[C@H]1O

conformer,shape,energy above the lowest (kJ/mol)
1,C1-Si2-C5-C6 74°; C9-C10-O11-H29 46°,0.00
2,C1-Si2-C5-C6 75°; C9-C10-O11-H29 -36°,2.76
3,C1-Si2-C5-C6 154°; C9-C10-O11-H29 -172°,8.56
4,C1-Si2-C5-C6 -166°; C9-C10-O11-H29 -154°,9.23
5,C1-Si2-C5-C6 34°; C9-C10-O11-H29 45°,11.84

### C[Si](C)(C)[C@H]1CCC=C[C@@H]1O

conformer,shape,energy above the lowest (kJ/mol)
1,C1-Si2-C5-C6 38°; C9-C10-O11-H29 -60°,0.00
2,C1-Si2-C5-C6 39°; C9-C10-O11-H29 -48°,2.72
3,C1-Si2-C5-C6 -83°; C9-C10-O11-H29 57°,3.25
4,C1-Si2-C5-C6 39°; C9-C10-O11-H29 39°,5.67